# Reaction enthalpies from bond strengths (calculated, isolated molecules, 298.15 K, bond dissociation enthalpies in kcal/mol, from a machine-learned potential, ±0.5 kcal/mol)

COC(C)(C)CC(C)(C)C + OO -> CC(C)(C)O + COC(C)(C)CO
Broken: C-C in COC(C)(C)CC(C)(C)C 82.0, O-O in OO 50.1
Formed: C-O in CC(C)(C)O 96.1, C-O in COC(C)(C)CO 96.3
ΔH = 132.1 - 192.4 = -60.3 kcal/mol

c1ccc(N2CCCO2)cc1 + N -> Nc1ccc(N2CCCO2)cc1 + [H][H]
Broken: C-H in c1ccc(N2CCCO2)cc1 113.5, N-H in N 107.2
Formed: C-N in Nc1ccc(N2CCCO2)cc1 103.5, H-H in [H][H] 104.1
ΔH = 220.7 - 207.6 = 13.1 kcal/mol

FC(F)C1NC1Cl + OO -> OC(F)F + OC1NC1Cl
Broken: C-C in FC(F)C1NC1Cl 100.2, O-O in OO 50.1
Formed: C-O in OC(F)F 111.9, C-O in OC1NC1Cl 104.7
ΔH = 150.3 - 216.6 = -66.3 kcal/mol

CC(=O)NC1CCCC1Cl + Cl -> CC(=O)Cl + NC1CCCC1Cl
Broken: C-N in CC(=O)NC1CCCC1Cl 97.0, Cl-H in Cl 103.0
Formed: C-Cl in CC(=O)Cl 84.2, N-H in NC1CCCC1Cl 100.6
ΔH = 200.0 - 184.8 = 15.2 kcal/mol